Computed conformers (isolated molecules, atoms numbered as in the SMILES, hydrogens last, ±0.1 kcal/mol):

**NCc1csc(O)n1**

conformer,shape,ΔE (kcal/mol)
1,H9-N1-C2-C3 -57°; N1-C2-C3-C4 -119°; S5-C6-O7-H14 -180°,0.00
2,H9-N1-C2-C3 -57°; N1-C2-C3-C4 -120°; S5-C6-O7-H14 179°,1.03
3,H9-N1-C2-C3 -59°; N1-C2-C3-C4 121°; S5-C6-O7-H14 1°,3.63
4,H9-N1-C2-C3 -54°; N1-C2-C3-C4 -120°; S5-C6-O7-H14 2°,4.57

**NCc1csc([N+](=O)[O-])n1**

conformer,shape,ΔE (kcal/mol)
1,H11-N1-C2-C3 -59°; N1-C2-C3-C4 123°; S5-C6-N7-O8 1°,0.00
2,H11-N1-C2-C3 -58°; N1-C2-C3-C4 -120°; S5-C6-N7-O8 -180°,0.65
3,H11-N1-C2-C3 70°; N1-C2-C3-C4 -105°; S5-C6-N7-O8 1°,2.41

**NCc1nc(-c2ccccc2)cs1**

conformer,shape,ΔE (kcal/mol)
1,H14-N1-C2-C3 62°; N1-C2-C3-N4 30°; N4-C5-C6-C7 14°,0.00
2,H14-N1-C2-C3 176°; N1-C2-C3-N4 -74°; N4-C5-C6-C7 -16°,0.89
3,H14-N1-C2-C3 -65°; N1-C2-C3-N4 -108°; N4-C5-C6-C7 17°,2.32

**NCc1nc(C(=O)O)cs1**

conformer,shape,ΔE (kcal/mol)
1,H11-N1-C2-C3 -163°; N1-C2-C3-N4 -160°; N4-C5-C6-O7 179°; C5-C6-O8-H15 0°; hydrogen bond O8-H···N4 2.07 Å,0.00
2,H11-N1-C2-C3 58°; N1-C2-C3-N4 0°; N4-C5-C6-O7 -180°; C5-C6-O8-H15 0°; hydrogen bond O8-H···N4 2.07 Å,1.29
3,H11-N1-C2-C3 57°; N1-C2-C3-N4 -1°; N4-C5-C6-O7 180°; C5-C6-O8-H15 -180°,2.50
4,H11-N1-C2-C3 57°; N1-C2-C3-N4 0°; N4-C5-C6-O7 0°; C5-C6-O8-H15 -180°,2.87
5,H11-N1-C2-C3 -69°; N1-C2-C3-N4 -93°; N4-C5-C6-O7 -180°; C5-C6-O8-H15 0°; hydrogen bond O8-H···N4 2.08 Å,3.10

**NCc1nc(C=O)cs1**

conformer,shape,ΔE (kcal/mol)
1,H10-N1-C2-C3 -57°; N1-C2-C3-N4 -1°; N4-C5-C6-O7 -179°,0.00
2,H10-N1-C2-C3 177°; N1-C2-C3-N4 -70°; N4-C5-C6-O7 -179°,0.75
3,H10-N1-C2-C3 57°; N1-C2-C3-N4 -1°; N4-C5-C6-O7 0°,2.09
4,H10-N1-C2-C3 174°; N1-C2-C3-N4 -104°; N4-C5-C6-O7 180°,2.15
5,H10-N1-C2-C3 -177°; N1-C2-C3-N4 73°; N4-C5-C6-O7 0°,3.03

**NCc1nc(Cc2ccccc2)cs1**

conformer,shape,ΔE (kcal/mol)
1,H15-N1-C2-C3 62°; N1-C2-C3-N4 52°; N4-C5-C6-C7 -72°; C5-C6-C7-C8 -105°,0.00
2,H15-N1-C2-C3 -60°; N1-C2-C3-N4 -66°; N4-C5-C6-C7 -75°; C5-C6-C7-C8 -106°,0.13
3,H15-N1-C2-C3 61°; N1-C2-C3-N4 27°; N4-C5-C6-C7 -76°; C5-C6-C7-C8 67°,0.14
4,H15-N1-C2-C3 62°; N1-C2-C3-N4 47°; N4-C5-C6-C7 77°; C5-C6-C7-C8 -64°,0.17
5,H15-N1-C2-C3 56°; N1-C2-C3-N4 -7°; N4-C5-C6-C7 -76°; C5-C6-C7-C8 -114°,0.35